Conformers, calculated (isolated molecules, atoms numbered as in the SMILES, hydrogens last, from a machine-learned potential, ±0.004 eV):

**CSCC[C@@H](Cl)C=O**

conformer: shape | relative energy (eV)
1: C1-S2-C3-C4 -68°; S2-C3-C4-C5 -52°; C3-C4-C5-Cl6 -52°; C4-C5-C7-O8 59° | 0.000
2: C1-S2-C3-C4 69°; S2-C3-C4-C5 61°; C3-C4-C5-Cl6 67°; C4-C5-C7-O8 19° | 0.063
3: C1-S2-C3-C4 -173°; S2-C3-C4-C5 64°; C3-C4-C5-Cl6 63°; C4-C5-C7-O8 12° | 0.101
4: C1-S2-C3-C4 71°; S2-C3-C4-C5 50°; C3-C4-C5-Cl6 156°; C4-C5-C7-O8 -33° | 0.105
5: C1-S2-C3-C4 -70°; S2-C3-C4-C5 180°; C3-C4-C5-Cl6 66°; C4-C5-C7-O8 16° | 0.127

**CSCC[C@@H](Cl)Oc1ccccc1**

1: C1-S2-C3-C4 -71°; S2-C3-C4-C5 -62°; C3-C4-C5-Cl6 177°; C4-C5-O7-C8 162°; C5-O7-C8-C9 8° | 0.000
2: C1-S2-C3-C4 -173°; S2-C3-C4-C5 64°; C3-C4-C5-Cl6 61°; C4-C5-O7-C8 163°; C5-O7-C8-C9 5° | 0.030
3: C1-S2-C3-C4 177°; S2-C3-C4-C5 -63°; C3-C4-C5-Cl6 178°; C4-C5-O7-C8 160°; C5-O7-C8-C9 115° | 0.037
4: C1-S2-C3-C4 -100°; S2-C3-C4-C5 61°; C3-C4-C5-Cl6 64°; C4-C5-O7-C8 163°; C5-O7-C8-C9 6° | 0.040

**CSCC[C@@H](Cl)P(C)C**

1: C1-S2-C3-C4 67°; S2-C3-C4-C5 59°; C3-C4-C5-Cl6 64°; C4-C5-P7-C8 -176° | 0.000
2: C1-S2-C3-C4 -102°; S2-C3-C4-C5 60°; C3-C4-C5-Cl6 63°; C4-C5-P7-C8 -176° | 0.033
3: C1-S2-C3-C4 70°; S2-C3-C4-C5 62°; C3-C4-C5-Cl6 66°; C4-C5-P7-C8 73° | 0.042
4: C1-S2-C3-C4 74°; S2-C3-C4-C5 -180°; C3-C4-C5-Cl6 64°; C4-C5-P7-C8 -173° | 0.042
5: C1-S2-C3-C4 177°; S2-C3-C4-C5 -63°; C3-C4-C5-Cl6 171°; C4-C5-P7-C8 -75° | 0.066